A molecule relaxed and distorted: computed positions (Å); atoms in the order of the SMILES, hydrogens last

C=C(CO)CO/C=C\CC:

1.979 eV higher:
atom x y z
C1 1.230 3.241 0.444
C2 1.246 1.992 -0.020
C3 0.900 1.647 -1.445
O4 1.768 0.669 -1.996
C5 1.596 0.824 0.856
O6 0.741 -0.292 0.604
C7 -0.551 -0.099 1.011
C8 -1.558 -0.842 0.555
C9 -1.732 -1.949 -0.319
C10 -1.732 -3.313 0.174
H11 1.421 3.458 1.486
H12 1.029 4.079 -0.210
H13 0.983 2.533 -2.070
H14 -0.136 1.299 -1.486
H15 1.542 -0.167 -1.580
H16 2.596 0.465 0.623
H17 1.559 1.101 1.912
H18 -0.695 0.688 1.742
H19 -2.534 -0.643 0.976
H20 -0.425 -1.950 -0.863
H21 -2.122 -1.770 -1.270
H22 -1.021 -3.539 0.968
H23 -2.732 -3.329 0.607
H24 -1.676 -4.103 -0.573

Relaxed:
atom x y z
C1 1.230 3.241 0.444
C2 1.246 1.992 -0.020
C3 0.900 1.647 -1.445
O4 1.768 0.669 -1.996
C5 1.596 0.824 0.856
O6 0.741 -0.292 0.604
C7 -0.551 -0.099 1.011
C8 -1.558 -0.842 0.555
C9 -1.431 -1.949 -0.444
C10 -1.732 -3.313 0.174
H11 1.421 3.458 1.486
H12 1.029 4.079 -0.210
H13 0.983 2.533 -2.070
H14 -0.136 1.299 -1.486
H15 1.542 -0.167 -1.580
H16 2.596 0.465 0.623
H17 1.559 1.101 1.912
H18 -0.695 0.688 1.742
H19 -2.534 -0.643 0.976
H20 -0.425 -1.950 -0.863
H21 -2.122 -1.770 -1.270
H22 -1.021 -3.539 0.968
H23 -2.732 -3.329 0.607
H24 -1.676 -4.103 -0.573